Isomers of C4H8O3S, computed (gas phase, 298.15 K, ±0.8 kJ/mol):

isomer,relative enthalpy (kJ/mol)
C/C=C\OS(C)(=O)=O,0
C/C=C/OS(C)(=O)=O,2